# Conformers, calculated (isolated molecules, atoms numbered as in the SMILES, hydrogens last, ±0.4 kJ/mol)

## Nc1cccc(OCC2CC2)c1

conformer: shape, relative energy (kJ/mol)
1: H13-N1-C2-C3 -157°; C5-C6-O7-C8 -3°; C6-O7-C8-C9 -177°; O7-C8-C9-C10 -83°, 0.00
2: H13-N1-C2-C3 -154°; C5-C6-O7-C8 -177°; C6-O7-C8-C9 177°; O7-C8-C9-C10 152°, 1.15
3: H13-N1-C2-C3 157°; C5-C6-O7-C8 1°; C6-O7-C8-C9 179°; O7-C8-C9-C10 36°, 2.16
4: H13-N1-C2-C3 -154°; C5-C6-O7-C8 -178°; C6-O7-C8-C9 179°; O7-C8-C9-C10 -36°, 3.13
5: H13-N1-C2-C3 158°; C5-C6-O7-C8 -3°; C6-O7-C8-C9 -78°; O7-C8-C9-C10 -79°, 3.32

## N#C[C@H](Oc1nc(OC(F)(F)F)no1)[N+](=O)[O-]

1: C2-C3-O4-C5 164°; C3-O4-C5-N6 -6°; N6-C7-O8-C9 -180°; C7-O8-C9-F10 61°; C2-C3-N15-O16 -62°, 0.00
2: C2-C3-O4-C5 165°; C3-O4-C5-N6 -7°; N6-C7-O8-C9 7°; C7-O8-C9-F10 -64°; C2-C3-N15-O16 120°, 1.50
3: C2-C3-O4-C5 -60°; C3-O4-C5-N6 1°; N6-C7-O8-C9 -179°; C7-O8-C9-F10 61°; C2-C3-N15-O16 -41°, 6.87
4: C2-C3-O4-C5 -59°; C3-O4-C5-N6 0°; N6-C7-O8-C9 4°; C7-O8-C9-F10 -63°; C2-C3-N15-O16 -41°, 7.50

## C[C@H](CCCl)OC(=O)CC(C)(C)C

1: C1-C2-C3-C4 -180°; C2-C3-C4-Cl5 -64°; C1-C2-O6-C7 -82°; C2-O6-C7-O8 0°; O6-C7-C9-C10 -106°, 0.00
2: C1-C2-C3-C4 179°; C2-C3-C4-Cl5 -178°; C1-C2-O6-C7 -140°; C2-O6-C7-O8 -3°; O6-C7-C9-C10 -102°, 3.30
3: C1-C2-C3-C4 179°; C2-C3-C4-Cl5 -178°; C1-C2-O6-C7 -140°; C2-O6-C7-O8 -3°; O6-C7-C9-C10 150°, 4.55
4: C1-C2-C3-C4 58°; C2-C3-C4-Cl5 60°; C1-C2-O6-C7 -80°; C2-O6-C7-O8 -2°; O6-C7-C9-C10 -101°, 4.64
5: C1-C2-C3-C4 59°; C2-C3-C4-Cl5 60°; C1-C2-O6-C7 -83°; C2-O6-C7-O8 2°; O6-C7-C9-C10 101°, 4.81

## COc1ccccc1CNP(C)C

1: C1-O2-C3-C4 -2°; C7-C8-C9-N10 -110°; C8-C9-N10-P11 67°; C9-N10-P11-C12 167°, 0.00
2: C1-O2-C3-C4 -2°; C7-C8-C9-N10 7°; C8-C9-N10-P11 -141°; C9-N10-P11-C12 62°, 8.08
3: C1-O2-C3-C4 -2°; C7-C8-C9-N10 -111°; C8-C9-N10-P11 167°; C9-N10-P11-C12 -172°, 8.15